A distorted molecule: computed positions (Å), displacements from the relaxed shape (Å), forces (eV/Å, ±0.009) and work on the way back, half of force times distance (eV); atoms in the order of the SMILES, hydrogens last

# Cl/C=C/C=C/C=C\Cc1ccccc1

atom x y z dx dy dz Fx Fy Fz work
Cl1 3.384 -4.313 -3.967 0.000 0.000 0.000 0.001 0.005 0.017 0.000
C2 2.939 -3.954 -2.342 0.000 0.000 0.000 -0.004 0.002 -0.004 0.000
C3 2.481 -2.754 -1.969 0.000 0.000 0.000 0.007 -0.005 -0.012 0.000
C4 2.103 -2.459 -0.607 0.000 0.000 0.000 0.003 -0.027 0.006 0.000
C5 1.641 -1.254 -0.215 0.000 0.000 0.000 0.004 0.030 -0.050 0.000
C6 1.249 -0.962 1.146 0.000 0.000 0.000 -0.026 0.034 0.028 0.000
C7 0.762 0.206 1.600 0.000 0.000 0.000 0.013 -0.037 0.003 0.000
C8 0.516 1.445 0.793 0.000 0.000 0.000 -0.020 0.013 -0.006 0.000
C9 -0.961 1.734 0.645 0.000 0.000 0.000 0.060 -0.003 0.019 0.000
C10 -1.506 2.940 1.078 0.000 0.000 0.000 -0.317 -0.248 -0.181 0.000
C11 -2.864 3.202 0.927 0.000 0.000 0.000 -2.309 -0.646 -0.737 0.000
C12 -3.821 2.281 0.325 -0.127 0.024 -0.014 11.050 -2.077 1.263 0.735
C13 -3.160 1.046 -0.093 0.000 0.000 0.000 -1.975 1.426 0.249 0.000
C14 -1.805 0.786 0.065 0.000 0.000 0.000 -0.255 0.348 0.093 0.000
H15 3.063 -4.783 -1.661 0.000 0.000 0.000 -0.003 0.000 -0.003 0.000
H16 2.385 -1.969 -2.710 0.000 0.000 0.000 0.000 -0.003 0.003 0.000
H17 2.195 -3.257 0.124 0.000 0.000 0.000 0.002 0.014 -0.004 0.000
H18 1.553 -0.472 -0.962 0.000 0.000 0.000 -0.003 -0.017 0.021 0.000
H19 1.352 -1.778 1.853 0.000 0.000 0.000 0.004 -0.010 0.008 0.000
H20 0.483 0.267 2.646 0.000 0.000 0.000 0.004 0.002 -0.009 0.000
H21 0.968 1.357 -0.195 0.000 0.000 0.000 -0.001 0.006 0.007 0.000
H22 0.994 2.295 1.283 0.000 0.000 0.000 -0.001 -0.002 0.001 0.000
H23 -0.862 3.681 1.535 0.000 0.000 0.000 -0.066 0.018 -0.008 0.000
H24 -3.272 4.142 1.272 0.000 0.000 0.000 0.174 0.162 0.100 0.000
H25 -4.750 2.458 0.221 0.000 0.000 0.000 -6.384 1.218 -0.716 0.000
H26 -3.800 0.304 -0.548 0.000 0.000 0.000 0.114 -0.219 -0.073 0.000
H27 -1.395 -0.163 -0.259 0.000 0.000 0.000 -0.073 0.018 -0.008 0.000

Sum of the work: 0.735 eV. Energy above the relaxed shape: 0.686 eV